Relaxed molecules, calculated positions (Å). Atoms in the order of the SMILES, hydrogens last

Nc1ccc([C@H](CO)CC=O)cc1

Bonds of each atom but hydrogen, with their lengths:
N1: C2 1.397, H14 1.007, H15 1.006
C2: N1 1.397, C3 1.396, C13 1.395
C3: C2 1.396, C4 1.389, H16 1.083
C4: C3 1.389, C5 1.397, H17 1.082
C5: C4 1.397, C6 1.513, C12 1.393
C6: C5 1.513, C7 1.527, C9 1.525, H18 1.091
C7: C6 1.527, O8 1.412, H19 1.090, H20 1.096
O8: C7 1.412, H21 0.962
C9: C6 1.525, C10 1.504, H22 1.094, H23 1.097
C10: C9 1.504, O11 1.206, H24 1.106
O11: C10 1.206
C12: C5 1.393, C13 1.388, H25 1.081
C13: C2 1.395, C12 1.388, H26 1.082

atom x y z
N1 2.667 3.056 0.748
C2 1.836 1.957 0.518
C3 1.266 1.747 -0.739
C4 0.392 0.688 -0.947
C5 0.058 -0.193 0.084
C6 -0.888 -1.351 -0.145
C7 -0.430 -2.216 -1.317
O8 0.883 -2.707 -1.147
C9 -2.318 -0.875 -0.378
C10 -2.990 -0.345 0.859
O11 -2.552 -0.460 1.977
C12 0.631 0.027 1.334
C13 1.504 1.083 1.554
H14 3.149 3.389 -0.071
H15 3.300 2.939 1.521
H16 1.507 2.417 -1.555
H17 -0.031 0.552 -1.934
H18 -0.875 -1.973 0.751
H19 -1.073 -3.093 -1.398
H20 -0.519 -1.655 -2.254
H21 1.448 -1.953 -0.955
H22 -2.360 -0.098 -1.147
H23 -2.951 -1.692 -0.745
H24 -3.960 0.159 0.691
H25 0.377 -0.632 2.153
H26 1.928 1.237 2.538

N#Cc1ccnc(O)n1

Bonds of each atom but hydrogen, with their lengths:
N1: C2 1.158
C2: N1 1.158, C3 1.444
C3: C2 1.444, C4 1.385, N9 1.335
C4: C3 1.385, C5 1.391, H10 1.078
C5: C4 1.391, N6 1.328, H11 1.081
N6: C5 1.328, C7 1.331
C7: N6 1.331, O8 1.333, N9 1.330
O8: C7 1.333, H12 0.964
N9: C3 1.335, C7 1.330

atom x y z
N1 -1.844 -2.346 -1.921
C2 -1.250 -1.577 -1.292
C3 -0.554 -0.601 -0.487
C4 -1.262 0.256 0.339
C5 -0.495 1.156 1.072
N6 0.830 1.205 0.998
C7 1.389 0.327 0.168
O8 2.719 0.378 0.095
N9 0.777 -0.582 -0.586
H10 -2.337 0.223 0.405
H11 -0.962 1.862 1.744
H12 2.990 -0.299 -0.535